# Reaction enthalpies from bond strengths (computed, isolated molecules, 298.15 K, bond dissociation enthalpies in kcal/mol, machine-learned potential, ±0.5 kcal/mol)

NCCC=CCC(F)(F)F + ClCl -> FC(F)(F)CC=CCl + NCCCl: ΔH -20.7 kcal/mol
  broken: C-C in NCCC=CCC(F)(F)F 102.9, Cl-Cl in ClCl 57.8
  formed: C-Cl in FC(F)(F)CC=CCl 95.4, C-Cl in NCCCl 86.0

C=COC(=O)CC(C)C + N -> C=CN + CC(C)CC(=O)O: ΔH -3.8 kcal/mol
  broken: C-O in C=COC(=O)CC(C)C 100.5, N-H in N 107.2
  formed: C-N in C=CN 102.1, O-H in CC(C)CC(=O)O 109.4